## Electron affinities of radicals, calculated (gas phase, 298.15 K, from a machine-learned potential, ±0.5 kcal/mol)

| radical | anion | electron affinity (kcal/mol) |
| --- | --- | --- |
| [CH2]S(=O)(=O)C(C)CCl | [CH2-]S(=O)(=O)C(C)CCl | 60.0 |
| CC(CCl)OS([O])(=O)=O | CC(CCl)OS(=O)(=O)[O-] | 116.1 |